## Enthalpies of isomers of C10H11Br (computed, gas phase, 298.15 K, ±0.009 eV)

isomer: relative enthalpy (eV)
C[C@@H]1C[C@H](Br)c2ccccc21: 0.036
C[C@@H]1C[C@@H](Br)c2ccccc21: 0.000